Vibrations (computed, isolated molecules, harmonic)

**O=C(O)CSCCl, C3H5ClO2S**

Harmonic vibrations (cm^-1): 30, 55, 146, 199, 248, 320, 404, 508, 627, 655, 688, 750, 800, 852, 898, 936, 1144, 1180, 1215, 1257, 1286, 1385, 1442, 1459, 1822, 3061, 3112, 3128, 3190, 3767
Zero-point energy: 52.3 kcal/mol
Entropy at 298.15 K (vibrations below 60 cm^-1 counted as 60): 378.9 J/(mol K)
Rotational constants (GHz): 2.846, 1.032, 0.921

**O=C(O)CSCO, C3H6O3S**

Harmonic vibrations (cm^-1): 62, 126, 140, 188, 251, 415, 425, 560, 581, 625, 687, 716, 819, 882, 906, 961, 1090, 1136, 1219, 1245, 1258, 1350, 1406, 1436, 1474, 1495, 1784, 3062, 3095, 3131, 3166, 3753, 3762
Zero-point energy: 61.8 kcal/mol
Entropy at 298.15 K (vibrations below 60 cm^-1 counted as 60): 365.6 J/(mol K)
Rotational constants (GHz): 3.289, 1.731, 1.305

**O=C(O)CSCc1ccc(Cl)cc1, C9H9ClO2S**

Harmonic vibrations (cm^-1): 13, 33, 50, 68, 119, 152, 213, 254, 269, 332, 370, 400, 415, 424, 506, 519, 626, 640, 651, 665, 709, 744, 794, 831, 844, 850, 872, 899, 939, 970, 985, 1036, 1117, 1119, 1143, 1175, 1196, 1213, 1231, 1270, 1286, 1313, 1339, 1383, 1436, 1440, 1480, 1530, 1621, 1645, 1817, 3050, 3070, 3125, 3141, 3183, 3183, 3211, 3212, 3769
Zero-point energy: 102.8 kcal/mol
Entropy at 298.15 K (vibrations below 60 cm^-1 counted as 60): 475.0 J/(mol K)
Rotational constants (GHz): 1.083, 0.325, 0.282